**Computed conformers of C=CO[C@@H](/C=C\c1ccc(N)cc1)CC#N (gas phase, atoms numbered as in the SMILES, hydrogens last, ±0.1 kcal/mol)**

conformer: shape | relative energy (kcal/mol)
1: C1-C2-O3-C4 1°; C2-O3-C4-C5 77°; O3-C4-C5-C6 -129°; C5-C6-C7-C8 -43°; C9-C10-N11-H25 27° | 0.00
2: C1-C2-O3-C4 -171°; C2-O3-C4-C5 70°; O3-C4-C5-C6 -118°; C5-C6-C7-C8 132°; C9-C10-N11-H25 -27° | 0.51
3: C1-C2-O3-C4 -172°; C2-O3-C4-C5 68°; O3-C4-C5-C6 -125°; C5-C6-C7-C8 137°; C9-C10-N11-H25 156° | 1.68
4: C1-C2-O3-C4 159°; C2-O3-C4-C5 161°; O3-C4-C5-C6 -99°; C5-C6-C7-C8 40°; C9-C10-N11-H25 -26° | 1.77
5: C1-C2-O3-C4 1°; C2-O3-C4-C5 154°; O3-C4-C5-C6 75°; C5-C6-C7-C8 143°; C9-C10-N11-H25 157° | 3.10